Conformers of C/N=C(\CC(=O)O)B(O)O, computed (isolated molecules, atoms numbered as in the SMILES, hydrogens last, machine-learned potential, ±0.1 kcal/mol)

conformer	shape	ΔE (kcal/mol)
1	N2-C3-C4-C5 83°; C3-C4-C5-O6 -111°; C4-C5-O7-H16 -178°; N2-C3-B8-O9 174°; C3-B8-O9-H17 -179°; hydrogen bond O10-H···N2 2.23 Å	0.00
2	N2-C3-C4-C5 98°; C3-C4-C5-O6 -110°; C4-C5-O7-H16 -2°; N2-C3-B8-O9 5°; C3-B8-O9-H17 -1°; hydrogen bond O7-H···O10 1.94 Å; hydrogen bond O9-H···N2 2.26 Å	0.61
3	N2-C3-C4-C5 -100°; C3-C4-C5-O6 95°; C4-C5-O7-H16 176°; N2-C3-B8-O9 -12°; C3-B8-O9-H17 3°; hydrogen bond O9-H···N2 2.23 Å	1.87
4	N2-C3-C4-C5 101°; C3-C4-C5-O6 59°; C4-C5-O7-H16 179°; N2-C3-B8-O9 149°; C3-B8-O9-H17 178°	9.14